**Computed reaction enthalpies from bond strengths (isolated molecules, 298.15 K, bond dissociation enthalpies in kcal/mol, machine-learned potential, ±0.5 kcal/mol)**

CS(=O)(=O)CP + ClCl (chlorine) -> Cl (hydrogen chloride) + CS(=O)(=O)C(P)Cl: ΔH -23.8 kcal/mol
  broken: H-C in CS(=O)(=O)CP 97.3, Cl-Cl in ClCl (chlorine) 57.8
  formed: H-Cl in Cl (hydrogen chloride) 103.0, C-Cl in CS(=O)(=O)C(P)Cl 75.9